Electron affinities of radicals, calculated (gas phase, 298.15 K, ±2 kJ/mol)

radical: anion | electron affinity (kJ/mol)
- CC(C)(C)N1CCN(C[NH])CC1: CC(C)(C)N1CCN(C[NH-])CC1 | 102.4
- CC(C)(C)N1CCN(C[O])CC1: CC(C)(C)N1CCN(C[O-])CC1 | 203.1
- [CH2]S(=O)(=O)N1CCN(C(C)(C)C)CC1: [CH2-]S(=O)(=O)N1CCN(C(C)(C)C)CC1 | 214.1
- CC(C)N1CCN(C([O])=O)CC1: CC(C)N1CCN(C(=O)[O-])CC1 | 322.4
- CC(C)N1CCN(C([NH])=O)CC1: CC(C)N1CCN(C([NH-])=O)CC1 | 257.7